Conformers, computed (gas phase, atoms numbered as in the SMILES, hydrogens last, ±0.4 kJ/mol):

C#C[C@H](Cc1nnn[nH]1)Cc1cnc(N)o1:

conformer: shape | relative energy (kJ/mol)
- 1: C2-C3-C4-C5 -64°; C3-C4-C5-N6 -138°; C2-C3-C10-C11 58°; C3-C10-C11-C12 -90°; N13-C14-N15-H25 18° | 0.00
- 2: C2-C3-C4-C5 154°; C3-C4-C5-N6 -68°; C2-C3-C10-C11 172°; C3-C10-C11-C12 -118°; N13-C14-N15-H25 149° | 1.67
- 3: C2-C3-C4-C5 -66°; C3-C4-C5-N6 -113°; C2-C3-C10-C11 -172°; C3-C10-C11-C12 -103°; N13-C14-N15-H25 -19° | 5.08
- 4: C2-C3-C4-C5 176°; C3-C4-C5-N6 -86°; C2-C3-C10-C11 65°; C3-C10-C11-C12 -90°; N13-C14-N15-H25 -14° | 7.79
- 5: C2-C3-C4-C5 176°; C3-C4-C5-N6 -93°; C2-C3-C10-C11 64°; C3-C10-C11-C12 -98°; N13-C14-N15-H25 147° | 8.82

C#C[C@H](Cc1nsnc1N)[C@H](SC)c1cccc(C)c1:

- 1: C2-C3-C4-C5 177°; C3-C4-C5-N6 -74°; N8-C9-N10-H25 146°; C2-C3-C11-S12 59°; C3-C11-S12-C13 170° | 0.00
- 2: C2-C3-C4-C5 170°; C3-C4-C5-N6 -88°; N8-C9-N10-H25 -26°; C2-C3-C11-S12 56°; C3-C11-S12-C13 169° | 3.58
- 3: C2-C3-C4-C5 -57°; C3-C4-C5-N6 -87°; N8-C9-N10-H25 139°; C2-C3-C11-S12 -51°; C3-C11-S12-C13 -176° | 3.69
- 4: C2-C3-C4-C5 -82°; C3-C4-C5-N6 -95°; N8-C9-N10-H25 14°; C2-C3-C11-S12 41°; C3-C11-S12-C13 160° | 8.76
- 5: C2-C3-C4-C5 154°; C3-C4-C5-N6 -44°; N8-C9-N10-H25 -17°; C2-C3-C11-S12 -63°; C3-C11-S12-C13 179° | 11.19